# Bond lengths and angles (calculated, gas phase, atoms numbered as in the SMILES, hydrogens last)

## C/N=C(\CC(=O)O)CC(C)(C)C

bond	length (Å)
C1-N2	1.449
N2=C3	1.273
C3-C4	1.518
C4-C5	1.506
C5=O6	1.202
C5-O7	1.349
C3-C8	1.505
C8-C9	1.544
C9-C10	1.528
C9-C11	1.528
C9-C12	1.526

angle	value (degrees)
C1-N2-C3	120.3
N2-C3-C4	124.4
N2-C3-C8	117.9
C4-C3-C8	117.7
C3-C4-C5	114.3
C4-C5-O6	126.3
C4-C5-O7	111.0
O6-C5-O7	122.6
C3-C8-C9	116.3
C8-C9-C10	107.1
C8-C9-C11	112.0
C8-C9-C12	110.1
C10-C9-C11	108.7
C10-C9-C12	109.5

## COC/C=C(/C)CCO

bond	length (Å)
C1-O2	1.414
O2-C3	1.426
C3-C4	1.491
C4=C5	1.339
C5-C6	1.500
C5-C7	1.506
C7-C8	1.530
C8-O9	1.410

angle	value (degrees)
C1-O2-C3	111.3
O2-C3-C4	107.9
C3-C4-C5	125.4
C4-C5-C6	120.6
C4-C5-C7	124.4
C6-C5-C7	114.9
C5-C7-C8	112.1
C7-C8-O9	113.0

## COC/C=C(\C)CCO

bond	length (Å)
C1-O2	1.409
O2-C3	1.416
C3-C4	1.490
C4=C5	1.340
C5-C6	1.501
C5-C7	1.505
C7-C8	1.527
C8-O9	1.414

angle	value (degrees)
C1-O2-C3	111.3
O2-C3-C4	107.9
C3-C4-C5	127.4
C4-C5-C6	125.1
C4-C5-C7	119.8
C6-C5-C7	115.1
C5-C7-C8	111.1
C7-C8-O9	112.1

## O=C(Cc1ccco1)C[C@H](O)c1ccc(F)cc1

bond	length (Å)
O1=C2	1.216
C2-C3	1.515
C3-C4	1.490
C4:C5	1.357
C5:C6	1.431
C6:C7	1.354
C7:O8	1.363
C2-C9	1.512
C9-C10	1.536
C10-O11	1.408
C10-C12	1.516
C12:C13	1.395
C13:C14	1.388
C14:C15	1.383
C15-F16	1.346
C15:C17	1.381
C17:C18	1.392
O8:C4	1.365
C18:C12	1.391

angle	value (degrees)
O1-C2-C3	120.7
O1-C2-C9	121.6
C3-C2-C9	117.7
C2-C3-C4	110.3
C3-C4-C5	132.9
C3-C4-O8	116.9
C5-C4-O8	110.2
C4-C5-C6	106.4
C5-C6-C7	106.1
C6-C7-O8	110.6
C7-O8-C4	106.7
C2-C9-C10	112.6
C9-C10-O11	111.3
C9-C10-C12	110.3